Calculated geometry (isolated molecules, Å, at the energy minimum)

**N#C[C@H]1O[C@H]1c1ccc(F)cc1, C9H6FNO**

Rotational constants (GHz): 2.019, 0.569, 0.505

18
C9H6FNO
N -2.66 -1.64 -1.36
H 1.91 1.03 -1.10
H -2.26 1.33 -2.49
C -2.34 -0.54 -1.45
O -2.04 1.65 -0.40
C -1.94 0.85 -1.58
C 0.13 0.49 -0.04
C 2.33 -0.38 0.45
F 2.58 -1.91 2.21
C 0.42 -1.09 1.77
H -0.24 2.19 -1.35
H 3.39 -0.44 0.26
C -0.73 1.35 -0.88
H -1.46 -0.22 1.22
H 0.04 -1.68 2.58
C -0.40 -0.27 1.01
C 1.49 0.43 -0.30
C 1.77 -1.13 1.47

**N#C[C@H]1O[C@H]1c1ccc(N)cc1, C9H8N2O**

Rotational constants (GHz): 2.011, 0.582, 0.513

20
C9H8N2O
H -2.72 -1.35 -2.75
C 0.74 -0.14 -1.28
N -0.34 2.72 2.41
H -0.40 -0.73 -2.99
C -0.38 -0.65 -1.92
C 1.99 0.54 0.75
H 2.78 2.33 1.81
H -3.44 -1.59 -1.27
H -2.26 -1.34 0.82
C 0.79 -0.04 0.11
C 0.67 2.23 2.11
H -0.27 -0.42 1.93
C -1.48 -1.08 -1.17
H 1.59 0.18 -1.87
C -0.30 -0.48 0.85
C 1.94 1.65 1.72
N -2.59 -1.64 -1.80
H 2.91 0.48 0.17
O 2.18 0.32 2.14
C -1.42 -0.99 0.23

**N#C[C@H]1O[C@@H]1c1ccc(N)cc1, C9H8N2O**

Rotational constants (GHz): 3.317, 0.420, 0.396

20
C9H8N2O
H 0.64 4.23 0.25
N 0.58 3.62 -0.55
C -0.07 -2.89 -0.32
C -0.49 -1.83 0.61
H 0.99 2.40 1.77
H -1.01 -0.49 -1.70
C 0.29 -4.20 0.18
N 0.60 -5.24 0.58
H -0.54 1.87 -2.19
C 0.30 0.43 1.28
H 0.41 -2.60 -1.25
C 0.56 1.76 1.01
C -0.55 0.14 -0.94
O -1.44 -2.53 -0.20
H 0.53 0.03 2.26
C -0.30 1.47 -1.22
C 0.27 2.30 -0.25
C -0.25 -0.40 0.31
H -0.53 -2.10 1.66
H 0.03 4.03 -1.28

**N#C[C@H]1O[C@H]1c1ccco1, C7H5NO2**

Rotational constants (GHz): 2.619, 1.027, 0.858

15
C7H5NO2
H 0.41 -0.98 3.08
H -0.10 2.90 -1.95
H 1.68 0.54 1.56
C 0.96 -0.13 1.10
C -0.16 -0.31 -1.23
O 0.48 1.66 -0.41
N -2.19 -1.82 1.39
H -0.33 -1.37 -1.31
C -0.49 0.71 -2.18
O 1.27 -1.52 1.21
C -0.08 1.88 -1.63
C 0.21 -1.01 2.02
C 0.42 0.32 -0.18
C -1.12 -1.46 1.66
H -0.96 0.59 -3.13

**N#C[C@H]1O[C@@H]1c1ccco1, C7H5NO2**

Rotational constants (GHz): 4.697, 0.697, 0.674

15
C7H5NO2
C -2.39 -2.10 -1.07
C 1.55 1.81 1.16
O -0.18 -1.32 -1.72
H 2.02 2.69 1.57
H 0.04 2.58 -0.33
O 1.05 -0.33 0.77
H 2.53 0.07 2.16
C -1.08 -1.64 -0.67
C 1.83 0.52 1.48
C -0.68 -0.25 -0.91
C 0.26 0.44 -0.03
N -3.45 -2.46 -1.37
H -1.39 0.40 -1.41
H -0.64 -2.17 0.17
C 0.52 1.76 0.17

**N#C[C@H]1O[C@@H]1c1cccs1, C7H5NOS**

Rotational constants (GHz): 3.518, 0.627, 0.572

15
C7H5NOS
O -2.26 0.25 0.01
H -1.56 -1.46 1.06
C 1.43 0.73 -0.38
H 1.72 1.55 0.25
H 3.33 0.36 -1.46
C -0.95 0.59 0.47
S 0.04 -1.10 -1.51
C -2.43 -0.05 2.42
C 1.68 -0.93 -1.97
H -0.87 1.57 0.92
C 0.18 0.19 -0.38
C 2.30 0.08 -1.30
H 2.09 -1.57 -2.74
C -1.78 -0.41 1.18
N -2.92 0.22 3.43